Bonds broken and formed, calculated (isolated molecules, 298.15 K, bond dissociation enthalpies in kJ/mol, ±2 kJ/mol)

C=CC(NC=CCC(C)=O)C(C)=O + hydrogen bromide, Br -> C=CC(NC=CBr)C(C)=O + acetone, CC(C)=O: ΔH 21.6 kJ/mol
  broken: C-C in C=CC(NC=CCC(C)=O)C(C)=O 401.4, Br-H in hydrogen bromide, Br 364.7
  formed: C-Br in C=CC(NC=CBr)C(C)=O 341.3, C-H in acetone, CC(C)=O 403.2

C=CC(NC=CCC)C(N)=O + methane, C -> C=CC(C)NC=CCC + formamide, NC=O: ΔH 40.5 kJ/mol
  broken: C-C in C=CC(NC=CCC)C(N)=O 274.9, C-H in methane, C 438.0
  formed: C-C in C=CC(C)NC=CCC 279.8, C-H in formamide, NC=O 392.6